Bond lengths and angles (computed, gas phase, atoms numbered as in the SMILES, hydrogens last)

CC(=O)O[C@@H]([SiH3])CCN

| bond | length (Å) |
| --- | --- |
| C1-C2 | 1.499 |
| C2=O3 | 1.205 |
| C2-O4 | 1.346 |
| O4-C5 | 1.455 |
| C5-Si6 | 1.886 |
| C5-C7 | 1.521 |
| C7-C8 | 1.531 |
| C8-N9 | 1.453 |

| angle | value (degrees) |
| --- | --- |
| C1-C2-O3 | 124.6 |
| C1-C2-O4 | 111.2 |
| O3-C2-O4 | 124.1 |
| C2-O4-C5 | 117.1 |
| O4-C5-Si6 | 106.1 |
| O4-C5-C7 | 109.3 |
| Si6-C5-C7 | 113.6 |
| C5-C7-C8 | 114.2 |
| C7-C8-N9 | 116.4 |

O=C(N[C@@]1(Cl)CCOCO1)N1CCC[C@H](/C=N/O)[C@@]1(CO)C(F)F

| bond | length (Å) |
| --- | --- |
| O1=C2 | 1.219 |
| C2-N3 | 1.395 |
| N3-C4 | 1.418 |
| C4-Cl5 | 1.860 |
| C4-C6 | 1.525 |
| C6-C7 | 1.519 |
| C7-O8 | 1.421 |
| O8-C9 | 1.391 |
| C9-O10 | 1.419 |
| C2-N11 | 1.369 |
| N11-C12 | 1.466 |
| C12-C13 | 1.521 |
| C13-C14 | 1.536 |
| C14-C15 | 1.527 |
| C15-C16 | 1.500 |
| C16=N17 | 1.273 |
| N17-O18 | 1.401 |
| C15-C19 | 1.552 |
| C19-C20 | 1.559 |
| C20-O21 | 1.408 |
| C19-C22 | 1.530 |
| C22-F23 | 1.361 |
| C22-F24 | 1.363 |
| O10-C4 | 1.376 |
| C19-N11 | 1.477 |

| angle | value (degrees) |
| --- | --- |
| O1-C2-N3 | 122.2 |
| O1-C2-N11 | 123.3 |
| N3-C2-N11 | 114.6 |
| C2-N3-C4 | 121.7 |
| N3-C4-Cl5 | 110.4 |
| N3-C4-C6 | 110.0 |
| N3-C4-O10 | 108.6 |
| Cl5-C4-C6 | 106.5 |
| Cl5-C4-O10 | 109.9 |
| C6-C4-O10 | 111.5 |
| C4-C6-C7 | 109.9 |
| C6-C7-O8 | 109.3 |
| C7-O8-C9 | 110.2 |
| O8-C9-O10 | 112.2 |

CN(C)C/C=C/C(=O)CS(C)(=O)=O

| bond | length (Å) |
| --- | --- |
| C1-N2 | 1.456 |
| N2-C3 | 1.452 |
| N2-C4 | 1.449 |
| C4-C5 | 1.494 |
| C5=C6 | 1.336 |
| C6-C7 | 1.473 |
| C7=O8 | 1.216 |
| C7-C9 | 1.519 |
| C9-S10 | 1.785 |
| S10-C11 | 1.763 |
| S10=O12 | 1.435 |
| S10=O13 | 1.432 |

| angle | value (degrees) |
| --- | --- |
| C1-N2-C3 | 109.9 |
| C1-N2-C4 | 111.0 |
| C3-N2-C4 | 110.5 |
| N2-C4-C5 | 113.9 |
| C4-C5-C6 | 124.6 |
| C5-C6-C7 | 120.9 |
| C6-C7-O8 | 124.2 |
| C6-C7-C9 | 116.4 |
| O8-C7-C9 | 119.4 |
| C7-C9-S10 | 110.7 |
| C9-S10-C11 | 103.4 |
| C9-S10-O12 | 107.4 |
| C9-S10-O13 | 107.6 |
| C11-S10-O12 | 108.5 |

NC[C@@H]1CSC[C@@H](Cl)C[C@@]1(O)Cl

| bond | length (Å) |
| --- | --- |
| N1-C2 | 1.472 |
| C2-C3 | 1.531 |
| C3-C4 | 1.533 |
| C4-S5 | 1.808 |
| S5-C6 | 1.814 |
| C6-C7 | 1.518 |
| C7-Cl8 | 1.803 |
| C7-C9 | 1.527 |
| C9-C10 | 1.529 |
| C10-O11 | 1.373 |
| C10-Cl12 | 1.856 |
| C10-C3 | 1.536 |

| angle | value (degrees) |
| --- | --- |
| N1-C2-C3 | 111.8 |
| C2-C3-C4 | 110.5 |
| C2-C3-C10 | 112.6 |
| C4-C3-C10 | 111.9 |
| C3-C4-S5 | 113.8 |
| C4-S5-C6 | 103.7 |
| S5-C6-C7 | 114.9 |
| C6-C7-Cl8 | 106.1 |
| C6-C7-C9 | 115.9 |
| Cl8-C7-C9 | 109.7 |
| C7-C9-C10 | 113.0 |
| C9-C10-O11 | 107.8 |
| C9-C10-Cl12 | 104.0 |
| C9-C10-C3 | 116.4 |

NC[C@@H]1CSC[C@H](Cl)C[C@@]1(O)Cl

| bond | length (Å) |
| --- | --- |
| N1-C2 | 1.471 |
| C2-C3 | 1.529 |
| C3-C4 | 1.536 |
| C4-S5 | 1.808 |
| S5-C6 | 1.807 |
| C6-C7 | 1.523 |
| C7-Cl8 | 1.803 |
| C7-C9 | 1.524 |
| C9-C10 | 1.526 |
| C10-O11 | 1.371 |
| C10-Cl12 | 1.858 |
| C10-C3 | 1.535 |

| angle | value (degrees) |
| --- | --- |
| N1-C2-C3 | 112.1 |
| C2-C3-C4 | 112.3 |
| C2-C3-C10 | 112.8 |
| C4-C3-C10 | 111.0 |
| C3-C4-S5 | 113.0 |
| C4-S5-C6 | 103.5 |
| S5-C6-C7 | 116.1 |
| C6-C7-Cl8 | 106.2 |
| C6-C7-C9 | 112.9 |
| Cl8-C7-C9 | 108.5 |
| C7-C9-C10 | 116.7 |
| C9-C10-O11 | 106.0 |
| C9-C10-Cl12 | 106.0 |
| C9-C10-C3 | 116.0 |